**Reaction enthalpies from bond strengths, computed (isolated molecules, 298.15 K, bond dissociation enthalpies in kcal/mol, from a machine-learned potential, ±0.5 kcal/mol)**

CC(=O)NC1CCCC(O)N1 + O → CC(=O)NO + OC1CCCCN1: ΔH 47.8 kcal/mol
  broken: N-C in CC(=O)NC1CCCC(O)N1 91.6, O-H in O 118.6
  formed: N-O in CC(=O)NO 70.3, C-H in OC1CCCCN1 92.1

NC(=O)CC=CBr + ClCl → ClC=CBr + NC(=O)CCl: ΔH -17.5 kcal/mol
  broken: C-C in NC(=O)CC=CBr 97.4, Cl-Cl in ClCl 57.8
  formed: C-Cl in ClC=CBr 92.5, C-Cl in NC(=O)CCl 80.2